**Computed conformers (isolated molecules, atoms numbered as in the SMILES, hydrogens last, ±0.004 eV)**

N[C@](O)(Br)C[C@@H]1CO1:

| conformer | shape | relative energy (eV) |
| --- | --- | --- |
| 1 | H9-N1-C2-O3 43°; N1-C2-O3-H11 162°; N1-C2-C5-C6 176°; C2-C5-C6-C7 122°; hydrogen bond O3-H···O8 1.89 Å | 0.000 |
| 2 | H9-N1-C2-O3 -53°; N1-C2-O3-H11 161°; N1-C2-C5-C6 174°; C2-C5-C6-C7 127°; hydrogen bond O3-H···O8 1.92 Å | 0.124 |
| 3 | H9-N1-C2-O3 159°; N1-C2-O3-H11 -36°; N1-C2-C5-C6 -64°; C2-C5-C6-C7 142°; hydrogen bond N1-H···O8 2.23 Å | 0.129 |
| 4 | H9-N1-C2-O3 50°; N1-C2-O3-H11 -167°; N1-C2-C5-C6 -62°; C2-C5-C6-C7 -94° | 0.159 |
| 5 | H9-N1-C2-O3 93°; N1-C2-O3-H11 -24°; N1-C2-C5-C6 -51°; C2-C5-C6-C7 148°; hydrogen bond N1-H···O8 2.29 Å | 0.161 |

N[C@](O)(C=O)COC(F)(F)F:

| conformer | shape | relative energy (eV) |
| --- | --- | --- |
| 1 | H12-N1-C2-O3 -65°; N1-C2-O3-H14 -124°; N1-C2-C4-O5 122°; N1-C2-C6-O7 171°; C2-C6-O7-C8 172°; hydrogen bond O3-H···O5 2.04 Å | 0.000 |
| 2 | H12-N1-C2-O3 46°; N1-C2-O3-H14 -122°; N1-C2-C4-O5 126°; N1-C2-C6-O7 -56°; C2-C6-O7-C8 -174°; hydrogen bond O3-H···O5 2.03 Å | 0.024 |
| 3 | H12-N1-C2-O3 133°; N1-C2-O3-H14 -21°; N1-C2-C4-O5 -8°; N1-C2-C6-O7 63°; C2-C6-O7-C8 175°; hydrogen bond N1-H···O5 2.17 Å | 0.033 |
| 4 | H12-N1-C2-O3 -54°; N1-C2-O3-H14 162°; N1-C2-C4-O5 -113°; N1-C2-C6-O7 -168°; C2-C6-O7-C8 -175°; hydrogen bond O3-H···O7 2.14 Å | 0.073 |

N[C@](O)(C=O)Cc1ccc([N+](=O)[O-])cc1:

| conformer | shape | relative energy (eV) |
| --- | --- | --- |
| 1 | H16-N1-C2-O3 48°; N1-C2-O3-H18 -121°; N1-C2-C4-O5 127°; N1-C2-C6-C7 -58°; C2-C6-C7-C8 -76°; hydrogen bond O3-H···O5 2.02 Å | 0.000 |
| 2 | H16-N1-C2-O3 46°; N1-C2-O3-H18 -119°; N1-C2-C4-O5 123°; N1-C2-C6-C7 173°; C2-C6-C7-C8 77°; hydrogen bond O3-H···O5 2.02 Å | 0.018 |
| 3 | H16-N1-C2-O3 142°; N1-C2-O3-H18 -24°; N1-C2-C4-O5 -21°; N1-C2-C6-C7 -52°; C2-C6-C7-C8 -78° | 0.061 |
| 4 | H16-N1-C2-O3 -62°; N1-C2-O3-H18 -128°; N1-C2-C4-O5 133°; N1-C2-C6-C7 67°; C2-C6-C7-C8 99°; hydrogen bond O3-H···O5 2.03 Å | 0.078 |
| 5 | H16-N1-C2-O3 147°; N1-C2-O3-H18 -29°; N1-C2-C4-O5 -29°; N1-C2-C6-C7 177°; C2-C6-C7-C8 -100° | 0.102 |

N[C@](O)(CBr)c1ccc(F)cc1:

| conformer | shape | relative energy (eV) |
| --- | --- | --- |
| 1 | H13-N1-C2-O3 -54°; N1-C2-O3-H15 -69°; N1-C2-C4-Br5 65°; N1-C2-C6-C7 -146° | 0.000 |
| 2 | H13-N1-C2-O3 -72°; N1-C2-O3-H15 -162°; N1-C2-C4-Br5 175°; N1-C2-C6-C7 -128° | 0.081 |
| 3 | H13-N1-C2-O3 159°; N1-C2-O3-H15 -32°; N1-C2-C4-Br5 -63°; N1-C2-C6-C7 -148° | 0.126 |
| 4 | H13-N1-C2-O3 55°; N1-C2-O3-H15 58°; N1-C2-C4-Br5 -61°; N1-C2-C6-C7 -169° | 0.158 |
| 5 | H13-N1-C2-O3 164°; N1-C2-O3-H15 -51°; N1-C2-C4-Br5 59°; N1-C2-C6-C7 -138° | 0.161 |

N[C@](O)(CBr)c1ccccc1:

| conformer | shape | relative energy (eV) |
| --- | --- | --- |
| 1 | H12-N1-C2-O3 64°; N1-C2-O3-H14 -69°; N1-C2-C4-Br5 65°; N1-C2-C6-C7 37° | 0.000 |
| 2 | H12-N1-C2-O3 45°; N1-C2-O3-H14 -163°; N1-C2-C4-Br5 175°; N1-C2-C6-C7 52° | 0.076 |
| 3 | H12-N1-C2-O3 54°; N1-C2-O3-H14 61°; N1-C2-C4-Br5 58°; N1-C2-C6-C7 30° | 0.094 |
| 4 | H12-N1-C2-O3 -80°; N1-C2-O3-H14 -32°; N1-C2-C4-Br5 -63°; N1-C2-C6-C7 30° | 0.122 |
| 5 | H12-N1-C2-O3 165°; N1-C2-O3-H14 -51°; N1-C2-C4-Br5 59°; N1-C2-C6-C7 -139° | 0.151 |

N[C@](O)(CC(=O)O)[C@H]1CO1:

| conformer | shape | relative energy (eV) |
| --- | --- | --- |
| 1 | H11-N1-C2-O3 -73°; N1-C2-O3-H13 79°; N1-C2-C4-C5 -63°; C2-C4-C5-O6 -140°; C4-C5-O7-H16 -5°; hydrogen bond O3-H···O10 2.15 Å; hydrogen bond O7-H···N1 1.82 Å | 0.000 |
| 2 | H11-N1-C2-O3 56°; N1-C2-O3-H13 70°; N1-C2-C4-C5 64°; C2-C4-C5-O6 -32°; C4-C5-O7-H16 178°; hydrogen bond N1-H···O6 2.17 Å | 0.030 |
| 3 | H11-N1-C2-O3 50°; N1-C2-O3-H13 79°; N1-C2-C4-C5 -55°; C2-C4-C5-O6 -64°; C4-C5-O7-H16 -179°; hydrogen bond O3-H···O10 2.12 Å | 0.039 |
| 4 | H11-N1-C2-O3 50°; N1-C2-O3-H13 -168°; N1-C2-C4-C5 178°; C2-C4-C5-O6 -25°; C4-C5-O7-H16 178°; hydrogen bond O3-H···O6 1.97 Å | 0.055 |
| 5 | H11-N1-C2-O3 -164°; N1-C2-O3-H13 34°; N1-C2-C4-C5 60°; C2-C4-C5-O6 -51°; C4-C5-O7-H16 180°; hydrogen bond N1-H···O6 2.13 Å | 0.065 |